Conformers (computed, isolated molecules, atoms numbered as in the SMILES, hydrogens last, ±0.1 kcal/mol)

**C=C(O)c1cc(/C=C(/O)[C@]2(S)CCCO2)cc(NC)n1**

conformer,shape,relative energy (kcal/mol)
1,C1-C2-O3-H23 -179°; C1-C2-C4-C5 -2°; C5-C6-C7-C8 -89°; C7-C8-O9-H26 155°; C7-C8-C10-S11 -134°; hydrogen bond O3-H···N20 1.91 Å,0.00
2,C1-C2-O3-H23 -178°; C1-C2-C4-C5 -4°; C5-C6-C7-C8 62°; C7-C8-O9-H26 162°; C7-C8-C10-S11 -146°; hydrogen bond O3-H···N20 1.92 Å,0.07
3,C1-C2-O3-H23 179°; C1-C2-C4-C5 2°; C5-C6-C7-C8 108°; C7-C8-O9-H26 156°; C7-C8-C10-S11 -144°; hydrogen bond O3-H···N20 1.91 Å,0.96
4,C1-C2-O3-H23 -178°; C1-C2-C4-C5 -3°; C5-C6-C7-C8 45°; C7-C8-O9-H26 10°; C7-C8-C10-S11 -103°; hydrogen bond O3-H···N20 1.91 Å,2.31
5,C1-C2-O3-H23 -180°; C1-C2-C4-C5 -1°; C5-C6-C7-C8 -139°; C7-C8-O9-H26 10°; C7-C8-C10-S11 -104°; hydrogen bond O3-H···N20 1.91 Å,2.51

**C=C(O)c1cc(/C=C(\O)[C@]2(S)CCCO2)cc(NC)n1**

conformer,shape,relative energy (kcal/mol)
1,C1-C2-O3-H23 -180°; C1-C2-C4-C5 -1°; C5-C6-C7-C8 9°; C7-C8-O9-H26 156°; C7-C8-C10-S11 -134°; hydrogen bond O3-H···N20 1.91 Å,0.00
2,C1-C2-O3-H23 -179°; C1-C2-C4-C5 -2°; C5-C6-C7-C8 -177°; C7-C8-O9-H26 169°; C7-C8-C10-S11 93°; hydrogen bond O3-H···N20 1.90 Å; hydrogen bond O9-H···O15 1.97 Å,0.59
3,C1-C2-O3-H23 180°; C1-C2-C4-C5 1°; C5-C6-C7-C8 -7°; C7-C8-O9-H26 -179°; C7-C8-C10-S11 68°; hydrogen bond O3-H···N20 1.92 Å; hydrogen bond O9-H···O15 1.85 Å,0.83
4,C1-C2-O3-H23 -180°; C1-C2-C4-C5 -1°; C5-C6-C7-C8 2°; C7-C8-O9-H26 169°; C7-C8-C10-S11 93°; hydrogen bond O3-H···N20 1.91 Å; hydrogen bond O9-H···O15 1.98 Å,1.20
5,C1-C2-O3-H23 180°; C1-C2-C4-C5 1°; C5-C6-C7-C8 -38°; C7-C8-O9-H26 -3°; C7-C8-C10-S11 -110°; hydrogen bond O3-H···N20 1.91 Å,1.55

**C=C(OC(=O)c1cnccn1)c1cccc2c1[C@H](CC)C2**

conformer,shape,relative energy (kcal/mol)
1,C1-C2-O3-C4 115°; C2-O3-C4-O5 -7°; O3-C4-C6-C7 180°; C1-C2-C12-C13 -21°; C17-C18-C19-C20 -174°,0.00
2,C1-C2-O3-C4 115°; C2-O3-C4-O5 -6°; O3-C4-C6-C7 174°; C1-C2-C12-C13 -24°; C17-C18-C19-C20 -41°,0.86
3,C1-C2-O3-C4 -5°; C2-O3-C4-O5 3°; O3-C4-C6-C7 -177°; C1-C2-C12-C13 -25°; C17-C18-C19-C20 -173°,1.53
4,C1-C2-O3-C4 -21°; C2-O3-C4-O5 3°; O3-C4-C6-C7 -176°; C1-C2-C12-C13 -35°; C17-C18-C19-C20 73°,2.03
5,C1-C2-O3-C4 -41°; C2-O3-C4-O5 3°; O3-C4-C6-C7 -173°; C1-C2-C12-C13 166°; C17-C18-C19-C20 -173°,2.49

**C=C(O[C@H](C(C)=O)S(C)(=O)=O)c1cnnc(C(C)(C)C)c1**

conformer,shape,relative energy (kcal/mol)
1,C1-C2-O3-C4 -16°; C2-O3-C4-C5 -70°; O3-C4-C5-C6 153°; O3-C4-S8-C9 49°; C1-C2-C12-C13 -33°,0.00
2,C1-C2-O3-C4 -4°; C2-O3-C4-C5 -70°; O3-C4-C5-C6 -37°; O3-C4-S8-C9 -64°; C1-C2-C12-C13 -19°,0.76
3,C1-C2-O3-C4 -110°; C2-O3-C4-C5 -121°; O3-C4-C5-C6 152°; O3-C4-S8-C9 54°; C1-C2-C12-C13 27°,0.90
4,C1-C2-O3-C4 -22°; C2-O3-C4-C5 -139°; O3-C4-C5-C6 150°; O3-C4-S8-C9 49°; C1-C2-C12-C13 157°,1.46